**Proton affinities of O=CCCC(=O)Cc1ccccc1, calculated (isolated molecules, 298.15 K, ±0.02 eV)**

ion formed: atom; proton affinity (eV)
O=CCCC(=[OH+])Cc1ccccc1: O; 9.143